Calculated enthalpies of homolysis (gas phase, 298.15 K, ±0.03 eV)

CCCNC(=O)c1cccc(CO)c1

bond: radicals formed, enthalpy of homolysis (eV)
- C-O: [CH2]c1cccc(C(=O)NCCC)c1 + [OH] (hydroxyl radical), 3.540
- C-C: [CH2]C (ethyl radical) + [CH2]NC(=O)c1cccc(CO)c1, 3.573
- C-H: CCCNC(=O)c1cccc([CH]O)c1 + [H] (hydrogen atom), 3.606
- C-C: [CH3] (methyl radical) + [CH2]CNC(=O)c1cccc(CO)c1, 3.925
- C-H: CC[CH]NC(=O)c1cccc(CO)c1 + [H] (hydrogen atom), 4.027
- C-N: [CH2]CC + [NH]C(=O)c1cccc(CO)c1, 4.111
- C-N: CCC[NH] + O=[C]c1cccc(CO)c1, 4.179
- C-H: C[CH]CNC(=O)c1cccc(CO)c1 + [H] (hydrogen atom), 4.301
- C-C: CCCNC(=O)c1c[c]ccc1 + [CH2]O, 4.310
- C-C: CCCN[C]=O + OCc1c[c]ccc1, 4.382
- C-H: [CH2]CCNC(=O)c1cccc(CO)c1 + [H] (hydrogen atom), 4.410
- O-H: CCCNC(=O)c1cccc(C[O])c1 + [H] (hydrogen atom), 4.552
- N-H: CCC[N]C(=O)c1cccc(CO)c1 + [H] (hydrogen atom), 4.602
- C-H: CCCNC(=O)c1[c]ccc(CO)c1 + [H] (hydrogen atom), 4.809
- C-H: CCCNC(=O)c1[c]c(CO)ccc1 + [H] (hydrogen atom), 4.824
- C-H: CCCNC(=O)c1c[c]cc(CO)c1 + [H] (hydrogen atom), 4.888
- C-H: CCCNC(=O)c1cc[c]c(CO)c1 + [H] (hydrogen atom), 4.895

CCCNC(=O)c1cccc(Cl)c1

- C-C: [CH2]C (ethyl radical) + [CH2]NC(=O)c1cccc(Cl)c1, 3.584
- C-C: [CH3] (methyl radical) + [CH2]CNC(=O)c1cccc(Cl)c1, 3.924
- C-H: CC[CH]NC(=O)c1cccc(Cl)c1 + [H] (hydrogen atom), 4.029
- C-N: [CH2]CC + [NH]C(=O)c1cccc(Cl)c1, 4.124
- C-Cl: CCCNC(=O)c1c[c]ccc1 + [Cl] (chlorine atom), 4.194
- C-N: CCC[NH] + O=[C]c1cccc(Cl)c1, 4.198
- C-H: C[CH]CNC(=O)c1cccc(Cl)c1 + [H] (hydrogen atom), 4.319
- C-C: CCCN[C]=O + Clc1c[c]ccc1, 4.371
- C-H: [CH2]CCNC(=O)c1cccc(Cl)c1 + [H] (hydrogen atom), 4.403
- N-H: CCC[N]C(=O)c1cccc(Cl)c1 + [H] (hydrogen atom), 4.592
- C-H: CCCNC(=O)c1[c]ccc(Cl)c1 + [H] (hydrogen atom), 4.837
- C-H: CCCNC(=O)c1[c]c(Cl)ccc1 + [H] (hydrogen atom), 4.874
- C-H: CCCNC(=O)c1c[c]cc(Cl)c1 + [H] (hydrogen atom), 4.899
- C-H: CCCNC(=O)c1cc[c]c(Cl)c1 + [H] (hydrogen atom), 4.971

CCCNC(=O)c1cccc(F)c1

- C-C: [CH2]C (ethyl radical) + [CH2]NC(=O)c1cccc(F)c1, 3.583
- C-C: [CH3] (methyl radical) + [CH2]CNC(=O)c1cccc(F)c1, 3.925
- C-H: CC[CH]NC(=O)c1cccc(F)c1 + [H] (hydrogen atom), 4.035
- C-N: [CH2]CC + [NH]C(=O)c1cccc(F)c1, 4.121
- C-N: CCC[NH] + O=[C]c1cccc(F)c1, 4.196
- C-H: C[CH]CNC(=O)c1cccc(F)c1 + [H] (hydrogen atom), 4.315
- C-C: CCCN[C]=O + Fc1c[c]ccc1, 4.375
- C-H: [CH2]CCNC(=O)c1cccc(F)c1 + [H] (hydrogen atom), 4.406
- N-H: CCC[N]C(=O)c1cccc(F)c1 + [H] (hydrogen atom), 4.590
- C-H: CCCNC(=O)c1[c]ccc(F)c1 + [H] (hydrogen atom), 4.845
- C-H: CCCNC(=O)c1c[c]cc(F)c1 + [H] (hydrogen atom), 4.905
- C-H: CCCNC(=O)c1[c]c(F)ccc1 + [H] (hydrogen atom), 4.918
- C-H: CCCNC(=O)c1cc[c]c(F)c1 + [H] (hydrogen atom), 5.005
- C-F: CCCNC(=O)c1c[c]ccc1 + [F] (fluorine atom), 5.481

CCCNC(=O)c1cccc(N(C)C)c1

- C-N: CCCNC(=O)c1cccc([N]C)c1 + [CH3] (methyl radical), 3.052
- C-C: [CH2]C (ethyl radical) + [CH2]NC(=O)c1cccc(N(C)C)c1, 3.568
- C-C: [CH3] (methyl radical) + [CH2]CNC(=O)c1cccc(N(C)C)c1, 3.918
- C-H: [CH2]N(C)c1cccc(C(=O)NCCC)c1 + [H] (hydrogen atom), 3.929
- C-H: CC[CH]NC(=O)c1cccc(N(C)C)c1 + [H] (hydrogen atom), 4.026
- C-N: [CH2]CC + CN(C)c1cccc(C([NH])=O)c1, 4.103
- C-N: CCCNC(=O)c1c[c]ccc1 + C[N]C, 4.134
- C-N: CCC[NH] + CN(C)c1cccc([C]=O)c1, 4.170
- C-H: C[CH]CNC(=O)c1cccc(N(C)C)c1 + [H] (hydrogen atom), 4.297
- C-C: CCCN[C]=O + CN(C)c1c[c]ccc1, 4.396
- C-H: [CH2]CCNC(=O)c1cccc(N(C)C)c1 + [H] (hydrogen atom), 4.399
- N-H: CCC[N]C(=O)c1cccc(N(C)C)c1 + [H] (hydrogen atom), 4.602
- C-H: CCCNC(=O)c1[c]c(N(C)C)ccc1 + [H] (hydrogen atom), 4.781
- C-H: CCCNC(=O)c1cc[c]c(N(C)C)c1 + [H] (hydrogen atom), 4.830
- C-H: CCCNC(=O)c1[c]ccc(N(C)C)c1 + [H] (hydrogen atom), 4.846
- C-H: CCCNC(=O)c1c[c]cc(N(C)C)c1 + [H] (hydrogen atom), 4.869

CCCNC(=O)c1cccc(N)c1

- C-C: [CH2]C (ethyl radical) + [CH2]NC(=O)c1cccc(N)c1, 3.567
- C-C: [CH3] (methyl radical) + [CH2]CNC(=O)c1cccc(N)c1, 3.916
- N-H: CCCNC(=O)c1cccc([NH])c1 + [H] (hydrogen atom), 3.964
- C-H: CC[CH]NC(=O)c1cccc(N)c1 + [H] (hydrogen atom), 4.026
- C-N: [CH2]CC + [NH]C(=O)c1cccc(N)c1, 4.109
- C-N: CCC[NH] + Nc1cccc([C]=O)c1, 4.174
- C-H: C[CH]CNC(=O)c1cccc(N)c1 + [H] (hydrogen atom), 4.313
- C-C: CCCN[C]=O + Nc1c[c]ccc1, 4.392
- C-H: [CH2]CCNC(=O)c1cccc(N)c1 + [H] (hydrogen atom), 4.398
- C-N: CCCNC(=O)c1c[c]ccc1 + [NH2] (amino radical), 4.541
- N-H: CCC[N]C(=O)c1cccc(N)c1 + [H] (hydrogen atom), 4.600
- C-H: CCCNC(=O)c1[c]ccc(N)c1 + [H] (hydrogen atom), 4.845
- C-H: CCCNC(=O)c1[c]c(N)ccc1 + [H] (hydrogen atom), 4.859
- C-H: CCCNC(=O)c1c[c]cc(N)c1 + [H] (hydrogen atom), 4.882
- C-H: CCCNC(=O)c1cc[c]c(N)c1 + [H] (hydrogen atom), 4.914

CCCNC(=O)c1cccc(NC(C)=O)c1

- C-C: [CH2]C (ethyl radical) + [CH2]NC(=O)c1cccc(NC(C)=O)c1, 3.564
- C-N: CCCNC(=O)c1cccc([NH])c1 + C[C]=O (acetyl radical), 3.631
- C-C: CCCNC(=O)c1cccc(N[C]=O)c1 + [CH3] (methyl radical), 3.826
- C-C: [CH3] (methyl radical) + [CH2]CNC(=O)c1cccc(NC(C)=O)c1, 3.928
- C-H: CC[CH]NC(=O)c1cccc(NC(C)=O)c1 + [H] (hydrogen atom), 4.017
- C-N: [CH2]CC + CC(=O)Nc1cccc(C([NH])=O)c1, 4.128
- N-H: CCCNC(=O)c1cccc([N]C(C)=O)c1 + [H] (hydrogen atom), 4.190
- C-N: CCC[NH] + CC(=O)Nc1cccc([C]=O)c1, 4.205
- C-H: [CH2]C(=O)Nc1cccc(C(=O)NCCC)c1 + [H] (hydrogen atom), 4.245
- C-H: C[CH]CNC(=O)c1cccc(NC(C)=O)c1 + [H] (hydrogen atom), 4.323
- C-H: [CH2]CCNC(=O)c1cccc(NC(C)=O)c1 + [H] (hydrogen atom), 4.395
- C-C: CCCN[C]=O + CC(=O)Nc1c[c]ccc1, 4.414
- N-H: CCC[N]C(=O)c1cccc(NC(C)=O)c1 + [H] (hydrogen atom), 4.599
- C-H: CCCNC(=O)c1[c]c(NC(C)=O)ccc1 + [H] (hydrogen atom), 4.769
- C-N: CCCNC(=O)c1c[c]ccc1 + CC([NH])=O, 4.796
- C-H: CCCNC(=O)c1[c]ccc(NC(C)=O)c1 + [H] (hydrogen atom), 4.835
- C-H: CCCNC(=O)c1c[c]cc(NC(C)=O)c1 + [H] (hydrogen atom), 4.893
- C-H: CCCNC(=O)c1cc[c]c(NC(C)=O)c1 + [H] (hydrogen atom), 4.906

CCCNC(=O)c1cccc(OC)c1

- C-O: CCCNC(=O)c1cccc([O])c1 + [CH3] (methyl radical), 2.858
- C-C: [CH2]C (ethyl radical) + [CH2]NC(=O)c1cccc(OC)c1, 3.571
- C-C: [CH3] (methyl radical) + [CH2]CNC(=O)c1cccc(OC)c1, 3.917
- C-H: CC[CH]NC(=O)c1cccc(OC)c1 + [H] (hydrogen atom), 4.033
- C-N: [CH2]CC + COc1cccc(C([NH])=O)c1, 4.110
- C-N: CCC[NH] + COc1cccc([C]=O)c1, 4.178
- C-H: [CH2]Oc1cccc(C(=O)NCCC)c1 + [H] (hydrogen atom), 4.258
- C-H: C[CH]CNC(=O)c1cccc(OC)c1 + [H] (hydrogen atom), 4.298
- C-C: CCCN[C]=O + COc1c[c]ccc1, 4.398
- C-H: [CH2]CCNC(=O)c1cccc(OC)c1 + [H] (hydrogen atom), 4.400
- C-O: CCCNC(=O)c1c[c]ccc1 + C[O] (methoxy radical), 4.448
- N-H: CCC[N]C(=O)c1cccc(OC)c1 + [H] (hydrogen atom), 4.587
- C-H: CCCNC(=O)c1[c]ccc(OC)c1 + [H] (hydrogen atom), 4.842
- C-H: CCCNC(=O)c1[c]c(OC)ccc1 + [H] (hydrogen atom), 4.847
- C-H: CCCNC(=O)c1c[c]cc(OC)c1 + [H] (hydrogen atom), 4.888
- C-H: CCCNC(=O)c1cc[c]c(OC)c1 + [H] (hydrogen atom), 4.918

CCCNC(=O)c1cccc(S(C)(=O)=O)c1

- C-S: CCCNC(=O)c1cccc([S](=O)=O)c1 + [CH3] (methyl radical), 3.127
- C-C: [CH2]C (ethyl radical) + [CH2]NC(=O)c1cccc(S(C)(=O)=O)c1, 3.585
- C-S: CCCNC(=O)c1c[c]ccc1 + C[S](=O)=O, 3.611
- C-C: [CH3] (methyl radical) + [CH2]CNC(=O)c1cccc(S(C)(=O)=O)c1, 3.931
- C-H: CC[CH]NC(=O)c1cccc(S(C)(=O)=O)c1 + [H] (hydrogen atom), 4.025
- C-N: [CH2]CC + CS(=O)(=O)c1cccc(C([NH])=O)c1, 4.161
- C-N: CCC[NH] + CS(=O)(=O)c1cccc([C]=O)c1, 4.252
- C-H: C[CH]CNC(=O)c1cccc(S(C)(=O)=O)c1 + [H] (hydrogen atom), 4.302
- C-H: [CH2]CCNC(=O)c1cccc(S(C)(=O)=O)c1 + [H] (hydrogen atom), 4.403
- C-C: CCCN[C]=O + CS(=O)(=O)c1c[c]ccc1, 4.409
- C-H: [CH2]S(=O)(=O)c1cccc(C(=O)NCCC)c1 + [H] (hydrogen atom), 4.526
- N-H: CCC[N]C(=O)c1cccc(S(C)(=O)=O)c1 + [H] (hydrogen atom), 4.628
- C-H: CCCNC(=O)c1[c]ccc(S(C)(=O)=O)c1 + [H] (hydrogen atom), 4.861
- C-H: CCCNC(=O)c1[c]c(S(C)(=O)=O)ccc1 + [H] (hydrogen atom), 4.882
- C-H: CCCNC(=O)c1c[c]cc(S(C)(=O)=O)c1 + [H] (hydrogen atom), 4.910
- C-H: CCCNC(=O)c1cc[c]c(S(C)(=O)=O)c1 + [H] (hydrogen atom), 4.966